# Conformers (calculated, isolated molecules, atoms numbered as in the SMILES, hydrogens last, ±0.1 kcal/mol)

## C=C(C)/C=N\COC(F)(F)F

{"conformer": "1", "shape": "C1-C2-C4-N5 43°; C4-N5-C6-O7 153°; N5-C6-O7-C8 -91°; C6-O7-C8-F9 175°", "delta_e_kcal_per_mol": 0.00}
{"conformer": "2", "shape": "C1-C2-C4-N5 177°; C4-N5-C6-O7 -180°; N5-C6-O7-C8 180°; C6-O7-C8-F9 60°", "delta_e_kcal_per_mol": 0.47}
{"conformer": "3", "shape": "C1-C2-C4-N5 176°; C4-N5-C6-O7 178°; N5-C6-O7-C8 -92°; C6-O7-C8-F9 175°", "delta_e_kcal_per_mol": 0.48}
{"conformer": "4", "shape": "C1-C2-C4-N5 -175°; C4-N5-C6-O7 178°; N5-C6-O7-C8 73°; C6-O7-C8-F9 44°", "delta_e_kcal_per_mol": 0.96}
{"conformer": "5", "shape": "C1-C2-C4-N5 -65°; C4-N5-C6-O7 140°; N5-C6-O7-C8 -90°; C6-O7-C8-F9 178°", "delta_e_kcal_per_mol": 1.66}

## C=C(C)/C=N\C[SiH3]

{"conformer": "1", "shape": "C1-C2-C4-N5 -53°; C4-N5-C6-Si7 111°", "delta_e_kcal_per_mol": 0.00}
{"conformer": "2", "shape": "C1-C2-C4-N5 -180°; C4-N5-C6-Si7 97°", "delta_e_kcal_per_mol": 0.64}
{"conformer": "3", "shape": "C1-C2-C4-N5 -65°; C4-N5-C6-Si7 -102°", "delta_e_kcal_per_mol": 0.79}

## C=C(C)/C=N\Cc1ccc(C)cc1

{"conformer": "1", "shape": "C1-C2-C4-N5 -49°; C4-N5-C6-C7 104°; N5-C6-C7-C8 171°", "delta_e_kcal_per_mol": 0.00}
{"conformer": "2", "shape": "C1-C2-C4-N5 -179°; C4-N5-C6-C7 89°; N5-C6-C7-C8 12°", "delta_e_kcal_per_mol": 0.86}
{"conformer": "3", "shape": "C1-C2-C4-N5 174°; C4-N5-C6-C7 93°; N5-C6-C7-C8 14°", "delta_e_kcal_per_mol": 0.86}
{"conformer": "4", "shape": "C1-C2-C4-N5 172°; C4-N5-C6-C7 95°; N5-C6-C7-C8 20°", "delta_e_kcal_per_mol": 0.91}
{"conformer": "5", "shape": "C1-C2-C4-N5 75°; C4-N5-C6-C7 74°; N5-C6-C7-C8 50°", "delta_e_kcal_per_mol": 1.05}

## C=C(C)/C=N/Cc1ccco1

{"conformer": "1", "shape": "C1-C2-C4-N5 179°; C4-N5-C6-C7 -126°; N5-C6-C7-C8 -2°", "delta_e_kcal_per_mol": 0.00}
{"conformer": "2", "shape": "C1-C2-C4-N5 179°; C4-N5-C6-C7 119°; N5-C6-C7-C8 -7°", "delta_e_kcal_per_mol": 0.00}
{"conformer": "3", "shape": "C1-C2-C4-N5 -179°; C4-N5-C6-C7 122°; N5-C6-C7-C8 -108°", "delta_e_kcal_per_mol": 0.40}
{"conformer": "4", "shape": "C1-C2-C4-N5 180°; C4-N5-C6-C7 -179°; N5-C6-C7-C8 1°", "delta_e_kcal_per_mol": 1.26}

## C=C(C)C/N=C/Br

{"conformer": "1", "shape": "C1-C2-C4-N5 -122°; C2-C4-N5-C6 122°", "delta_e_kcal_per_mol": 0.00}
{"conformer": "2", "shape": "C1-C2-C4-N5 -4°; C2-C4-N5-C6 118°", "delta_e_kcal_per_mol": 0.23}
{"conformer": "3", "shape": "C1-C2-C4-N5 0°; C2-C4-N5-C6 179°", "delta_e_kcal_per_mol": 1.94}

## C=C(C)C/N=C\Br

{"conformer": "1", "shape": "C1-C2-C4-N5 -118°; C2-C4-N5-C6 109°", "delta_e_kcal_per_mol": 0.00}
{"conformer": "2", "shape": "C1-C2-C4-N5 0°; C2-C4-N5-C6 -179°", "delta_e_kcal_per_mol": 0.07}
{"conformer": "3", "shape": "C1-C2-C4-N5 -3°; C2-C4-N5-C6 99°", "delta_e_kcal_per_mol": 0.08}
{"conformer": "4", "shape": "C1-C2-C4-N5 125°; C2-C4-N5-C6 -176°", "delta_e_kcal_per_mol": 0.14}
{"conformer": "5", "shape": "C1-C2-C4-N5 118°; C2-C4-N5-C6 108°", "delta_e_kcal_per_mol": 0.16}